## Computed bond lengths and angles (gas phase, atoms numbered as in the SMILES, hydrogens last)

### C[S@](=O)C(=O)CCC(=O)C(=O)O

bond	length (Å)
C1-S2	1.803
S2=O3	1.481
S2-C4	1.853
C4=O5	1.200
C4-C6	1.503
C6-C7	1.514
C7-C8	1.496
C8=O9	1.212
C8-C10	1.536
C10=O11	1.198
C10-O12	1.330

angle	value (degrees)
C1-S2-O3	107.9
C1-S2-C4	92.0
O3-S2-C4	107.5
S2-C4-O5	119.4
S2-C4-C6	114.4
O5-C4-C6	126.2
C4-C6-C7	111.0
C6-C7-C8	111.6
C7-C8-O9	124.7
C7-C8-C10	117.0
O9-C8-C10	118.3
C8-C10-O11	122.5
C8-C10-O12	113.1
O11-C10-O12	124.4

### FC(F)(F)c1nnn(COc2[nH]cc3cnc4c(c23)CC4)n1

bond	length (Å)
F1-C2	1.331
C2-F3	1.330
C2-F4	1.328
C2-C5	1.499
C5:N6	1.345
N6:N7	1.307
N7:N8	1.322
N8-C9	1.460
C9-O10	1.395
O10-C11	1.368
C11:N12	1.369
N12:C13	1.361
C13:C14	1.389
C14:C15	1.429
C15:N16	1.313
N16:C17	1.364
C17:C18	1.362
C18:C19	1.414
C18-C20	1.515
C20-C21	1.576
N8:N22	1.322
N22:C5	1.322
C19:C11	1.377
C19:C14	1.447
C21-C17	1.512

angle	value (degrees)
F1-C2-F3	108.2
F1-C2-F4	108.0
F1-C2-C5	110.9
F3-C2-F4	108.4
F3-C2-C5	110.3
F4-C2-C5	111.0
C2-C5-N6	123.4
C2-C5-N22	123.3
N6-C5-N22	113.2
C5-N6-N7	105.5
N6-N7-N8	106.4
N7-N8-C9	122.6
N7-N8-N22	113.9
C9-N8-N22	123.5